Calculated electron affinities of radicals (isolated molecules, 298.15 K, ±0.5 kcal/mol)

radical: anion, electron affinity (kcal/mol)
COOC(=O)[CH]c1ccccc1: COOC(=O)[CH-]c1ccccc1, 50.5
N#C[CH]c1cccc(CC(N)(c2ccccc2)N(O)CCO)c1: N#C[CH-]c1cccc(CC(N)(c2ccccc2)N(O)CCO)c1, 54.5
N#CCc1cccc(CC([NH])(c2ccccc2)N(O)CCO)c1: N#CCc1cccc(CC([NH-])(c2ccccc2)N(O)CCO)c1, 58.1
N#CCc1cccc(CC(N)(c2ccccc2)N([O])CCO)c1: N#CCc1cccc(CC(N)(c2ccccc2)N([O-])CCO)c1, 42.3
COC(=O)[CH]NS(=O)(=O)CO: COC(=O)[CH-]NS(=O)(=O)CO, 60.2
COC(=O)C[N]S(=O)(=O)CO: COC(=O)C[N-]S(=O)(=O)CO, 82.2
COC(=O)CNS(=O)(=O)[CH]O: COC(=O)CNS(=O)(=O)[CH-]O, 40.1
COC(=O)CNS(=O)(=O)C[O]: COC(=O)CNS(=O)(=O)C[O-], 78.2
[CH2]C(=O)C1CCCC(C2CC2)O1: [CH2-]C(=O)C1CCCC(C2CC2)O1, 44.0
[CH2]C(=O)NCSC(=O)COC(C)=O: [CH2-]C(=O)NCSC(=O)COC(C)=O, 44.1
CC(=O)[N]CSC(=O)COC(C)=O: CC(=O)[N-]CSC(=O)COC(C)=O, 74.0
CC(=O)NCSC(=O)[CH]OC(C)=O: CC(=O)NCSC(=O)[CH-]OC(C)=O, 59.1
[CH2]C(=O)OCC(=O)SCNC(C)=O: [CH2-]C(=O)OCC(=O)SCNC(C)=O, 57.5
CC[CH]C(=O)CC(C)=O: CC[CH-]C(=O)CC(C)=O, 48.8
CCCC(=O)[CH]C(C)=O: CCCC(=O)[CH-]C(C)=O, 65.2
[CH2]C(=O)CC(=O)CCC: [CH2-]C(=O)CC(=O)CCC, 51.9